## Vibrations, computed (gas phase, harmonic)

### C[C@H](C(F)(F)F)[C@](C)(S)n1nnc(/C=N/O)n1, C7H10F3N5OS

Frequencies (harmonic, cm-1): 30, 31, 61, 85, 90, 102, 149, 173, 203, 210, 239, 260, 266, 267, 293, 310, 319, 329, 369, 401, 432, 439, 463, 472, 511, 548, 576, 648, 696, 719, 765, 789, 810, 873, 887, 910, 950, 1003, 1009, 1045, 1065, 1092, 1104, 1120, 1150, 1195, 1213, 1225, 1238, 1264, 1290, 1302, 1348, 1365, 1370, 1401, 1424, 1433, 1454, 1493, 1504, 1511, 1516, 1562, 1692, 2694, 3069, 3074, 3087, 3145, 3159, 3161, 3169, 3170, 3837
Zero-point energy: 500 kJ/mol
Entropy at 298.15 K (vibrations below 60 cm^-1 counted as 60): 550.6 J/(mol K)
Rotational constants (GHz): 0.617, 0.278, 0.245

### C[C@H](C(F)(F)F)[C@@](C)(S)n1nnc(/C=N/O)n1, C7H10F3N5OS

Frequencies (harmonic, cm-1): 30, 45, 57, 79, 96, 105, 154, 175, 204, 217, 231, 249, 266, 288, 293, 302, 324, 340, 373, 402, 435, 445, 455, 468, 510, 548, 575, 650, 702, 724, 766, 784, 822, 874, 890, 914, 950, 1005, 1013, 1044, 1060, 1090, 1098, 1118, 1152, 1185, 1207, 1229, 1239, 1263, 1288, 1294, 1344, 1363, 1366, 1395, 1424, 1435, 1453, 1496, 1503, 1506, 1522, 1560, 1691, 2702, 3066, 3074, 3087, 3148, 3152, 3161, 3163, 3165, 3839
Zero-point energy: 500 kJ/mol
Entropy at 298.15 K (vibrations below 60 cm^-1 counted as 60): 550.2 J/(mol K)
Rotational constants (GHz): 0.785, 0.222, 0.215

### CC(=O)[C@]1(O)[C@H](C(=O)O)O[C@@H]2CCCNC[C@@]21S, C11H17NO5S

Frequencies (harmonic, cm-1): 47, 73, 101, 116, 131, 148, 170, 186, 218, 228, 260, 265, 281, 292, 312, 319, 343, 364, 404, 411, 438, 449, 460, 486, 524, 555, 566, 604, 640, 659, 686, 713, 752, 784, 789, 845, 858, 886, 901, 923, 925, 959, 975, 992, 1007, 1014, 1037, 1074, 1079, 1094, 1120, 1127, 1132, 1150, 1175, 1208, 1231, 1256, 1266, 1303, 1314, 1320, 1337, 1348, 1372, 1386, 1390, 1396, 1407, 1417, 1430, 1439, 1472, 1484, 1485, 1487, 1494, 1494, 1508, 1515, 1749, 1824, 2720, 2973, 2988, 3022, 3041, 3052, 3062, 3085, 3090, 3090, 3108, 3111, 3136, 3186, 3306, 3517, 3622
Zero-point energy: 751 kJ/mol
Entropy at 298.15 K (vibrations below 60 cm^-1 counted as 60): 534.1 J/(mol K)
Rotational constants (GHz): 0.510, 0.431, 0.320